Molecules relaxed and distorted, calculated positions (Å). Atoms in the order of the SMILES, hydrogens last

**O/N=C(\Br)C[C@@H]1CO1**

1.234 eV higher:
{"atoms": ["O", "N", "C", "Br", "C", "C", "C", "O", "H", "H", "H", "H", "H", "H"],
 "positions": [[-1.982, -2.649, 0.465], [-1.867, -1.31, 0.131], [-0.789, -0.767, 0.525], [0.546, -1.705, 1.487], [-0.522, 0.671, 0.219], [0.634, 0.932, -0.573], [1.974, 1.074, -0.326], [1.169, 2.146, -0.83], [-2.848, -2.874, 0.116], [-1.438, 1.093, -0.192], [-0.271, 1.205, 1.136], [0.447, 0.376, -1.736], [2.798, 0.783, -0.964], [2.181, 1.119, 0.735]]}

Relaxed:
{"atoms": ["O", "N", "C", "Br", "C", "C", "C", "O", "H", "H", "H", "H", "H", "H"],
 "positions": [[-1.982, -2.649, 0.465], [-1.867, -1.31, 0.131], [-0.789, -0.767, 0.525], [0.546, -1.705, 1.487], [-0.522, 0.671, 0.219], [0.603, 0.839, -0.768], [1.974, 1.074, -0.326], [1.169, 2.146, -0.83], [-2.848, -2.874, 0.116], [-1.438, 1.093, -0.192], [-0.271, 1.205, 1.136], [0.447, 0.376, -1.736], [2.798, 0.783, -0.964], [2.181, 1.119, 0.735]]}

**CC(C)(C)C[C@@H](C=O)B(O)O**

3.521 eV higher:
{"atoms": ["C", "C", "C", "C", "C", "C", "C", "O", "B", "O", "O", "H", "H", "H", "H", "H", "H", "H", "H", "H", "H", "H", "H", "H", "H", "H"],
 "positions": [[0.088, 2.465, 0.547], [0.246, 1.038, 0.716], [-1.719, 0.764, 0.741], [0.392, 0.505, 2.044], [0.444, 0.24, -0.46], [0.155, -1.279, -0.557], [-1.178, -1.555, -1.177], [-1.506, -1.111, -2.259], [1.3, -1.879, -1.508], [2.447, -2.411, -1.005], [1.199, -1.803, -2.853], [1.163, 2.647, 0.518], [-0.345, 2.841, -0.381], [-0.33, 3.039, 1.375], [-2.172, 1.059, -0.207], [-1.976, -0.279, 0.933], [-2.171, 1.36, 1.534], [-0.026, 1.077, 2.874], [1.474, 0.644, 2.052], [0.181, -0.547, 2.236], [0.115, 0.695, -1.397], [1.524, 0.401, -0.398], [0.193, -1.74, 0.432], [-1.861, -2.231, -0.639], [2.46, -2.448, -0.05], [0.352, -1.429, -3.12]]}

Relaxed:
{"atoms": ["C", "C", "C", "C", "C", "C", "C", "O", "B", "O", "O", "H", "H", "H", "H", "H", "H", "H", "H", "H", "H", "H", "H", "H", "H", "H"],
 "positions": [[0.088, 2.465, 0.547], [-0.208, 0.975, 0.72], [-1.719, 0.764, 0.741], [0.392, 0.505, 2.044], [0.444, 0.24, -0.46], [0.155, -1.279, -0.557], [-1.178, -1.555, -1.177], [-1.506, -1.111, -2.259], [1.3, -1.879, -1.508], [2.447, -2.411, -1.005], [1.199, -1.803, -2.853], [1.163, 2.647, 0.518], [-0.345, 2.841, -0.381], [-0.33, 3.039, 1.375], [-2.172, 1.059, -0.207], [-1.976, -0.279, 0.933], [-2.171, 1.36, 1.534], [-0.026, 1.077, 2.874], [1.474, 0.644, 2.052], [0.181, -0.547, 2.236], [0.115, 0.695, -1.397], [1.524, 0.401, -0.398], [0.193, -1.74, 0.432], [-1.861, -2.231, -0.639], [2.46, -2.448, -0.05], [0.352, -1.429, -3.12]]}

**FC(F)c1cccc(C(F)(F)F)c1**

6.455 eV higher:
{"atoms": ["F", "C", "F", "C", "C", "C", "C", "C", "C", "F", "F", "F", "C", "H", "H", "H", "H", "H"],
 "positions": [[-0.793, -2.992, -0.21], [-0.098, -2.647, 0.796], [0.93, -3.185, 0.863], [0.114, -1.099, 0.486], [1.315, -0.419, 1.032], [1.554, 0.921, 0.827], [0.744, 1.56, 0.03], [-0.324, 0.84, -0.425], [-1.368, 1.691, -1.4], [-0.872, 1.595, -2.884], [-1.326, 3.17, -0.968], [-2.516, 1.425, -1.422], [-0.686, -0.32, -0.37], [-0.651, -2.626, 1.775], [2.051, -0.994, 1.895], [2.307, 1.468, 1.327], [0.85, 2.513, -0.112], [-1.735, -0.808, -0.959]]}

Relaxed:
{"atoms": ["F", "C", "F", "C", "C", "C", "C", "C", "C", "F", "F", "F", "C", "H", "H", "H", "H", "H"],
 "positions": [[-0.706, -3.11, -0.254], [-0.074, -2.526, 0.795], [1.083, -3.205, 1.005], [0.215, -1.083, 0.496], [1.32, -0.461, 1.069], [1.562, 0.886, 0.825], [0.701, 1.614, 0.015], [-0.404, 0.986, -0.55], [-1.311, 1.754, -1.465], [-0.918, 1.657, -2.743], [-1.337, 3.056, -1.164], [-2.569, 1.304, -1.41], [-0.652, -0.36, -0.315], [-0.7, -2.667, 1.675], [1.994, -1.031, 1.692], [2.423, 1.368, 1.265], [0.88, 2.662, -0.175], [-1.508, -0.842, -0.763]]}

**O=CCC(=O)OC(=O)C[SiH3]**

10.178 eV higher:
{"atoms": ["O", "C", "C", "C", "O", "O", "C", "O", "C", "Si", "H", "H", "H", "H", "H", "H", "H", "H"],
 "positions": [[2.165, -0.184, 1.78], [1.794, 0.122, 2.697], [-0.047, 0.334, 2.596], [-0.451, 0.195, 1.179], [-0.933, -0.834, 0.789], [-0.265, 1.137, 0.619], [-0.315, 1.072, -0.968], [-0.984, 2.285, -1.626], [0.184, -0.073, -1.566], [-0.832, -1.174, -2.453], [2.003, 0.237, 3.643], [-0.282, 1.37, 2.931], [-0.351, -0.301, 3.222], [1.004, 0.398, -2.495], [0.907, -0.637, -0.934], [-2.006, -1.452, -1.799], [-0.103, -2.173, -2.926], [-1.249, -0.262, -3.923]]}

Relaxed:
{"atoms": ["O", "C", "C", "C", "O", "O", "C", "O", "C", "Si", "H", "H", "H", "H", "H", "H", "H", "H"],
 "positions": [[2.18, -0.213, 1.652], [1.524, 0.123, 2.605], [0.031, 0.355, 2.551], [-0.469, 0.128, 1.153], [-0.939, -0.897, 0.748], [-0.304, 1.243, 0.405], [-0.397, 1.167, -1.001], [-0.966, 2.054, -1.556], [0.32, 0.038, -1.656], [-0.849, -1.095, -2.62], [1.989, 0.279, 3.591], [-0.176, 1.371, 2.886], [-0.457, -0.343, 3.231], [0.988, 0.486, -2.392], [0.909, -0.536, -0.946], [-2.009, -1.487, -1.809], [-0.075, -2.287, -3.015], [-1.302, -0.383, -3.827]]}

**C=C[C@H](C[C@H](C=C)C(C)C)OC(C)=O**

2.499 eV higher:
{"atoms": ["C", "C", "C", "C", "C", "C", "C", "C", "C", "C", "O", "C", "C", "O", "H", "H", "H", "H", "H", "H", "H", "H", "H", "H", "H", "H", "H", "H", "H", "H", "H", "H", "H", "H"],
 "positions": [[2.382, 2.155, -0.468], [1.77, 1.313, -1.298], [1.462, -0.124, -1.022], [-0.043, -0.393, -1.06], [-0.813, 0.214, 0.122], [-0.788, -0.459, 1.336], [-0.584, -0.469, 2.526], [-2.226, 0.693, -0.281], [-3.076, -0.408, -0.906], [-2.159, 1.908, -1.202], [2.029, -0.457, 0.254], [2.193, -1.768, 0.51], [2.771, -1.971, 1.876], [1.907, -2.642, -0.269], [2.725, 1.835, 0.505], [2.554, 3.182, -0.755], [1.432, 1.661, -2.267], [1.942, -0.751, -1.778], [-0.205, -1.47, -1.104], [-0.402, 0.017, -2.005], [-0.273, 1.097, 0.475], [-1.263, -1.753, 1.029], [-0.202, 0.507, 2.798], [-0.696, -1.199, 3.316], [-2.71, 1.009, 0.647], [-3.174, -1.27, -0.247], [-4.078, -0.036, -1.12], [-2.644, -0.75, -1.847], [-3.159, 2.306, -1.38], [-1.549, 2.699, -0.768], [-1.735, 1.652, -2.174], [3.713, -1.433, 1.961], [2.083, -1.564, 2.615], [2.926, -3.03, 2.05]]}

Relaxed:
{"atoms": ["C", "C", "C", "C", "C", "C", "C", "C", "C", "C", "O", "C", "C", "O", "H", "H", "H", "H", "H", "H", "H", "H", "H", "H", "H", "H", "H", "H", "H", "H", "H", "H", "H", "H"],
 "positions": [[2.382, 2.155, -0.468], [1.77, 1.313, -1.298], [1.462, -0.124, -1.022], [-0.043, -0.393, -1.06], [-0.813, 0.214, 0.122], [-0.898, -0.757, 1.265], [-0.584, -0.469, 2.526], [-2.226, 0.693, -0.281], [-3.076, -0.408, -0.906], [-2.159, 1.908, -1.202], [2.029, -0.457, 0.254], [2.193, -1.768, 0.51], [2.771, -1.971, 1.876], [1.907, -2.642, -0.269], [2.725, 1.835, 0.505], [2.554, 3.182, -0.755], [1.432, 1.661, -2.267], [1.942, -0.751, -1.778], [-0.205, -1.47, -1.104], [-0.402, 0.017, -2.005], [-0.273, 1.097, 0.475], [-1.263, -1.753, 1.029], [-0.202, 0.507, 2.798], [-0.696, -1.199, 3.316], [-2.71, 1.009, 0.647], [-3.174, -1.27, -0.247], [-4.078, -0.036, -1.12], [-2.644, -0.75, -1.847], [-3.159, 2.306, -1.38], [-1.549, 2.699, -0.768], [-1.735, 1.652, -2.174], [3.713, -1.433, 1.961], [2.083, -1.564, 2.615], [2.926, -3.03, 2.05]]}

**CS/C=C/C=C\C=C/c1ccc(C)cc1**

11.550 eV higher:
{"atoms": ["C", "S", "C", "C", "C", "C", "C", "C", "C", "C", "C", "C", "C", "C", "C", "H", "H", "H", "H", "H", "H", "H", "H", "H", "H", "H", "H", "H", "H", "H", "H"],
 "positions": [[0.498, -1.77, 2.292], [-0.331, -2.931, 1.672], [-1.582, -2.239, 0.897], [-1.818, -1.004, 0.678], [-3.092, -0.659, -0.196], [-3.433, 0.796, -0.49], [-2.696, 1.837, -0.163], [-1.281, 2.241, -0.113], [-0.071, 1.483, -0.327], [-0.044, 0.459, -1.391], [1.152, -0.15, -1.688], [2.338, 0.078, -1.082], [3.611, -0.481, -1.219], [2.283, 1.224, 0.065], [1.122, 1.765, 0.217], [0.948, -0.909, 1.402], [1.609, -1.861, 2.756], [-0.195, -0.923, 2.866], [-2.269, -3.14, 0.316], [-1.531, -0.204, 1.075], [-3.289, -1.324, -0.676], [-4.139, 0.804, -1.005], [-3.245, 2.708, 0.13], [-0.987, 3.109, 0.324], [-0.95, 0.068, -1.756], [1.034, -0.972, -2.375], [4.274, -0.602, -0.395], [4.162, 0.148, -2.249], [3.351, -1.664, -1.713], [3.205, 1.541, 0.529], [1.134, 2.639, 1.063]]}

Relaxed:
{"atoms": ["C", "S", "C", "C", "C", "C", "C", "C", "C", "C", "C", "C", "C", "C", "C", "H", "H", "H", "H", "H", "H", "H", "H", "H", "H", "H", "H", "H", "H", "H", "H"],
 "positions": [[0.571, -1.502, 2.274], [-0.261, -2.993, 1.72], [-1.577, -2.34, 0.801], [-1.898, -1.043, 0.634], [-2.982, -0.627, -0.224], [-3.274, 0.647, -0.559], [-2.616, 1.873, -0.105], [-1.314, 2.203, 0.021], [-0.094, 1.473, -0.342], [-0.045, 0.459, -1.305], [1.15, -0.18, -1.602], [2.338, 0.158, -0.953], [3.63, -0.526, -1.296], [2.294, 1.176, 0.0], [1.102, 1.826, 0.293], [0.893, -0.904, 1.423], [1.44, -1.832, 2.837], [-0.076, -0.913, 2.922], [-2.158, -3.113, 0.31], [-1.321, -0.269, 1.12], [-3.609, -1.412, -0.63], [-4.162, 0.806, -1.16], [-3.313, 2.662, 0.164], [-1.122, 3.182, 0.446], [-0.948, 0.173, -1.823], [1.16, -0.963, -2.349], [4.271, -0.618, -0.42], [4.181, 0.041, -2.048], [3.451, -1.521, -1.697], [3.2, 1.463, 0.517], [1.091, 2.618, 1.031]]}